**Bond dissociation enthalpies (computed, isolated molecules, 298.15 K, ±0.4 kcal/mol)**

CON=CC=C[SiH3]:

{"bond": "C-C", "radicals_formed": "[CH]=NOC + [CH]=C[SiH3]", "bond_dissociation_enthalpy_kcal_per_mol": 109.3}
{"bond": "C-H", "radicals_formed": "CON=[C]C=C[SiH3] + [H]", "bond_dissociation_enthalpy_kcal_per_mol": 106.0}
{"bond": "C-H", "radicals_formed": "CON=CC=[C][SiH3] + [H]", "bond_dissociation_enthalpy_kcal_per_mol": 104.4}
{"bond": "C-H", "radicals_formed": "CON=C[C]=C[SiH3] + [H]", "bond_dissociation_enthalpy_kcal_per_mol": 100.0}
{"bond": "C-Si", "radicals_formed": "[CH]=CC=NOC + [SiH3]", "bond_dissociation_enthalpy_kcal_per_mol": 98.3}
{"bond": "C-H", "radicals_formed": "[CH2]ON=CC=C[SiH3] + [H]", "bond_dissociation_enthalpy_kcal_per_mol": 97.7}
{"bond": "Si-H", "radicals_formed": "CON=CC=C[SiH2] + [H]", "bond_dissociation_enthalpy_kcal_per_mol": 89.5}
{"bond": "C-O", "radicals_formed": "[CH3] + [O]N=CC=C[SiH3]", "bond_dissociation_enthalpy_kcal_per_mol": 63.4}
{"bond": "N-O", "radicals_formed": "C[O] + [N]=CC=C[SiH3]", "bond_dissociation_enthalpy_kcal_per_mol": 55.9}

C=Cc1ncn[nH]1:

{"bond": "C-C", "radicals_formed": "[CH]=C + [c]1ncn[nH]1", "bond_dissociation_enthalpy_kcal_per_mol": 123.8}
{"bond": "C-H", "radicals_formed": "C=Cc1n[c]n[nH]1 + [H]", "bond_dissociation_enthalpy_kcal_per_mol": 118.6}
{"bond": "C-H", "radicals_formed": "[CH]=Cc1ncn[nH]1 + [H]", "bond_dissociation_enthalpy_kcal_per_mol": 111.3}
{"bond": "C-H", "radicals_formed": "C=[C]c1ncn[nH]1 + [H]", "bond_dissociation_enthalpy_kcal_per_mol": 108.0}
{"bond": "N-H", "radicals_formed": "C=CC1=NC=N[N]1 + [H]", "bond_dissociation_enthalpy_kcal_per_mol": 101.1}

O=S(=O)(CS)NCC1CC1:

{"bond": "C-H", "radicals_formed": "O=S(=O)(CS)NCC1[CH]C1 + [H]", "bond_dissociation_enthalpy_kcal_per_mol": 109.2}
{"bond": "C-H", "radicals_formed": "O=S(=O)(CS)NC[C]1CC1 + [H]", "bond_dissociation_enthalpy_kcal_per_mol": 107.8}
{"bond": "N-H", "radicals_formed": "O=S(=O)(CS)[N]CC1CC1 + [H]", "bond_dissociation_enthalpy_kcal_per_mol": 102.1}
{"bond": "C-C", "radicals_formed": "[CH2]NS(=O)(=O)CS + [CH]1CC1", "bond_dissociation_enthalpy_kcal_per_mol": 94.9}
{"bond": "C-H", "radicals_formed": "O=S(=O)(CS)N[CH]C1CC1 + [H]", "bond_dissociation_enthalpy_kcal_per_mol": 93.8}
{"bond": "C-H", "radicals_formed": "O=S(=O)([CH]S)NCC1CC1 + [H]", "bond_dissociation_enthalpy_kcal_per_mol": 93.1}
{"bond": "S-H", "radicals_formed": "O=S(=O)(C[S])NCC1CC1 + [H]", "bond_dissociation_enthalpy_kcal_per_mol": 88.9}
{"bond": "C-N", "radicals_formed": "[NH]S(=O)(=O)CS + [CH2]C1CC1", "bond_dissociation_enthalpy_kcal_per_mol": 88.7}
{"bond": "C-S", "radicals_formed": "[CH2]S(=O)(=O)NCC1CC1 + [SH]", "bond_dissociation_enthalpy_kcal_per_mol": 76.9}
{"bond": "N-S", "radicals_formed": "O=[S](=O)CS + [NH]CC1CC1", "bond_dissociation_enthalpy_kcal_per_mol": 76.8}
{"bond": "C-S", "radicals_formed": "O=[S](=O)NCC1CC1 + [CH2]S", "bond_dissociation_enthalpy_kcal_per_mol": 67.8}

O=P(O)(O)CCF:

{"bond": "O-P", "radicals_formed": "O=[P](O)CCF + [OH]", "bond_dissociation_enthalpy_kcal_per_mol": 122.2}
{"bond": "O-H", "radicals_formed": "[O]P(=O)(O)CCF + [H]", "bond_dissociation_enthalpy_kcal_per_mol": 115.7}
{"bond": "C-F", "radicals_formed": "[CH2]CP(=O)(O)O + [F]", "bond_dissociation_enthalpy_kcal_per_mol": 112.2}
{"bond": "C-H", "radicals_formed": "O=P(O)(O)[CH]CF + [H]", "bond_dissociation_enthalpy_kcal_per_mol": 101.4}
{"bond": "C-H", "radicals_formed": "O=P(O)(O)C[CH]F + [H]", "bond_dissociation_enthalpy_kcal_per_mol": 100.2}
{"bond": "C-P", "radicals_formed": "O=[P](O)O + [CH2]CF", "bond_dissociation_enthalpy_kcal_per_mol": 92.7}
{"bond": "C-C", "radicals_formed": "[CH2]P(=O)(O)O + [CH2]F", "bond_dissociation_enthalpy_kcal_per_mol": 92.0}

CP(C)COC=CC(F)F:

{"bond": "C-H", "radicals_formed": "CP(C)COC=[C]C(F)F + [H]", "bond_dissociation_enthalpy_kcal_per_mol": 114.1}
{"bond": "C-H", "radicals_formed": "CP(C)CO[C]=CC(F)F + [H]", "bond_dissociation_enthalpy_kcal_per_mol": 111.1}
{"bond": "C-F", "radicals_formed": "CP(C)COC=C[CH]F + [F]", "bond_dissociation_enthalpy_kcal_per_mol": 107.9}
{"bond": "C-C", "radicals_formed": "[CH]=COCP(C)C + F[CH]F", "bond_dissociation_enthalpy_kcal_per_mol": 107.2}
{"bond": "C-H", "radicals_formed": "[CH2]P(C)COC=CC(F)F + [H]", "bond_dissociation_enthalpy_kcal_per_mol": 99.7}
{"bond": "C-H", "radicals_formed": "CP(C)[CH]OC=CC(F)F + [H]", "bond_dissociation_enthalpy_kcal_per_mol": 95.3}
{"bond": "C-O", "radicals_formed": "CP(C)C[O] + [CH]=CC(F)F", "bond_dissociation_enthalpy_kcal_per_mol": 94.9}
{"bond": "C-H", "radicals_formed": "CP(C)COC=C[C](F)F + [H]", "bond_dissociation_enthalpy_kcal_per_mol": 94.8}
{"bond": "C-P", "radicals_formed": "[CH3] + C[P]COC=CC(F)F", "bond_dissociation_enthalpy_kcal_per_mol": 76.1}
{"bond": "C-P", "radicals_formed": "C[P]C + [CH2]OC=CC(F)F", "bond_dissociation_enthalpy_kcal_per_mol": 71.1}
{"bond": "C-O", "radicals_formed": "[CH2]P(C)C + [O]C=CC(F)F", "bond_dissociation_enthalpy_kcal_per_mol": 61.6}

Cc1cc(Cc2ccccc2)no1:

{"bond": "C-H", "radicals_formed": "Cc1[c]c(Cc2ccccc2)no1 + [H]", "bond_dissociation_enthalpy_kcal_per_mol": 121.3}
{"bond": "C-H", "radicals_formed": "Cc1cc(Cc2cc[c]cc2)no1 + [H]", "bond_dissociation_enthalpy_kcal_per_mol": 112.9}
{"bond": "C-H", "radicals_formed": "Cc1cc(Cc2[c]cccc2)no1 + [H]", "bond_dissociation_enthalpy_kcal_per_mol": 112.6}
{"bond": "C-H", "radicals_formed": "Cc1cc(Cc2c[c]ccc2)no1 + [H]", "bond_dissociation_enthalpy_kcal_per_mol": 112.6}
{"bond": "C-C", "radicals_formed": "[CH3] + [c]1cc(Cc2ccccc2)no1", "bond_dissociation_enthalpy_kcal_per_mol": 112.2}
{"bond": "C-C", "radicals_formed": "Cc1c[c]no1 + [CH2]c1ccccc1", "bond_dissociation_enthalpy_kcal_per_mol": 96.8}
{"bond": "C-C", "radicals_formed": "[CH2]c1cc(C)on1 + [c]1ccccc1", "bond_dissociation_enthalpy_kcal_per_mol": 94.0}
{"bond": "C-H", "radicals_formed": "[CH2]c1cc(Cc2ccccc2)no1 + [H]", "bond_dissociation_enthalpy_kcal_per_mol": 90.2}
{"bond": "C-H", "radicals_formed": "Cc1cc([CH]c2ccccc2)no1 + [H]", "bond_dissociation_enthalpy_kcal_per_mol": 84.5}

Oc1ncsn1:

{"bond": "C-O", "radicals_formed": "[OH] + [c]1ncsn1", "bond_dissociation_enthalpy_kcal_per_mol": 117.6}
{"bond": "C-H", "radicals_formed": "Oc1n[c]sn1 + [H]", "bond_dissociation_enthalpy_kcal_per_mol": 113.1}
{"bond": "O-H", "radicals_formed": "[O]c1ncsn1 + [H]", "bond_dissociation_enthalpy_kcal_per_mol": 93.6}